Reaction enthalpies from bond strengths (calculated, gas phase, 298.15 K, bond dissociation enthalpies in kcal/mol, ±0.4 kcal/mol):

CC#CC=CN + N -> CN + C#CC=CN; broken C-C in CC#CC=CN 111.0, N-H in N 107.2; formed C-N in CN 84.2, C-H in C#CC=CN 119.1; ΔH 218.2 - 203.3 = 14.9 kcal/mol

CC#CC=CO + Cl -> OC=CCl + C#CC; broken C-C in CC#CC=CO 142.5, Cl-H in Cl 103.0; formed C-Cl in OC=CCl 97.8, C-H in C#CC 133.4; ΔH 245.5 - 231.2 = 14.3 kcal/mol